Cube of single atoms of O and P, P8O10, computed:

Start (Å):
O -0.01 -0.05 0.08
O 3.51 -0.01 0.07
P 3.68 1.65 -0.01
O 3.80 3.36 0.00
P 2.29 3.74 0.04
O 0.61 3.73 0.01
P 0.10 2.55 -0.05
O 0.01 0.09 2.81
P 2.49 -0.07 3.70
O 3.69 0.59 3.66
P 3.79 2.29 3.70
O 3.35 3.86 3.68
P 1.49 3.65 3.80
O -0.04 3.63 3.64
P 0.10 1.72 3.77
O 3.77 0.03 1.81
P 3.59 3.78 1.81
O 0.07 3.68 1.85

Relaxed: P8O10
Energy released: 4129 kJ/mol, ±2%


Fish of single atoms of Cl and Na, Na7Cl7:

Start (Å):
Na 5.05 1.18 0.05
Cl 2.94 2.32 0.08
Na 0.48 3.59 -0.02
Cl -1.71 2.32 0.08
Na -3.64 0.58 -0.08
Cl -5.70 -1.28 -0.05
Na -7.70 -2.60 0.02
Cl -7.54 0.02 -0.10
Na -7.60 2.76 -0.04
Cl -5.68 1.13 -0.06
Na -1.74 -2.33 -0.02
Cl 0.34 -3.63 -0.05
Na 2.77 -2.30 0.05
Cl 5.26 -1.29 0.16

Relaxed: Na7Cl7
Energy released: 1076 kJ/mol, ±2%


Snake of single atoms of C and F, C9F2:

Start (Å):
C 0.02 -0.03 0.04
C 0.67 1.01 -0.04
C 1.68 1.57 -0.04
C 2.51 0.87 0.03
C 3.26 -0.16 -0.01
C 4.90 -1.68 -0.11
C 5.82 -0.67 0.02
C 6.41 0.37 -0.02
F 7.23 1.43 0.02
C 8.39 1.55 -0.03
F 9.12 0.55 0.01

Relaxed: C8F and CF
Energy released: 401 kcal/mol, ±2%

Relaxed positions (Å):
C (-1.99, -0.89, -0.12); C (-0.73, -0.61, -0.08); C (0.56, -0.33, -0.05); C (1.77, -0.07, -0.03); C (3.08, 0.21, 0.00); C (4.28, 0.46, 0.02); C (5.61, 0.73, 0.05); C (6.79, 0.96, 0.07); F (8.03, 1.21, 0.10); C (11.31, 2.21, -0.08); F (11.30, 0.94, -0.00)


Spiral of single atoms of Cl, Cl28:

Start (Å):
Cl (-2.13, -0.08, -0.01); Cl (-1.62, -2.27, 0.01); Cl (0.30, -3.23, -0.03); Cl (2.36, -2.88, 0.12); Cl (3.98, -1.32, -0.01); Cl (4.42, 0.87, 0.09); Cl (3.81, 3.00, -0.09); Cl (2.16, 4.58, 0.07); Cl (0.10, 5.53, 0.01); Cl (-2.24, 5.33, 0.04); Cl (-4.12, 4.25, 0.01); Cl (-5.71, 2.57, 0.06); Cl (-6.42, 0.46, 0.06); Cl (-6.49, -1.74, -0.03); Cl (-5.83, -3.94, -0.03); Cl (-4.54, -5.71, -0.08); Cl (-2.50, -7.05, 0.02); Cl (-0.37, -7.42, 0.00); Cl (2.03, -7.67, 0.05); Cl (4.13, -7.02, 0.02); Cl (5.98, -5.56, 0.01); Cl (7.52, -3.98, -0.00); Cl (8.47, -1.77, -0.10); Cl (8.69, 0.46, 0.03); Cl (8.53, 2.55, 0.05); Cl (7.87, 4.74, -0.03); Cl (6.53, 6.59, -0.02); Cl (5.00, 8.25, 0.03)

Relaxed: 13 Cl2 (chlorine) and 2 Cl
Energy released: 13.1 eV, ±2%


Spring of single atoms of Ca and F, Ca12F12:

Start (Å):
Ca 2.97 2.11 0.42
F 1.08 3.53 0.97
Ca -1.25 3.57 1.45
F -3.28 2.11 2.06
Ca -3.76 -0.24 2.56
F -2.81 -2.56 3.03
Ca -0.69 -3.81 3.57
F 1.64 -3.27 3.92
Ca 3.35 -1.67 4.58
F 3.68 0.72 4.95
Ca 2.54 2.73 5.50
F 0.30 3.64 6.06
Ca -1.84 3.09 6.66
F -3.52 1.43 7.08
Ca -3.60 -0.94 7.67
F -2.34 -2.98 8.14
Ca -0.19 -3.79 8.60
F 2.23 -3.03 9.02
Ca 3.56 -1.03 9.54
F 3.49 1.26 10.12
Ca 2.06 3.04 10.74
F -0.28 3.71 11.05
Ca -2.46 2.82 11.67
F -3.78 0.88 12.11

Relaxed: Ca12F12
Energy released: 1534 kJ/mol, ±2%

Relaxed positions (Å):
Ca (-1.04, 1.13, 2.91); F (-3.03, 0.39, 2.79); Ca (-3.66, -0.69, 4.51); F (-4.09, -2.74, 4.00); Ca (-2.58, -4.20, 4.29); F (-1.16, -4.07, 2.72); Ca (0.31, -2.51, 2.98); F (2.25, -2.15, 3.79); Ca (2.26, -0.42, 5.08); F (3.34, 1.38, 5.41); Ca (2.38, 2.81, 6.68); F (1.96, 4.36, 5.25); Ca (-0.12, 4.51, 4.88); F (0.02, 3.19, 6.72); Ca (-1.47, 1.37, 6.99); F (-0.94, -0.32, 8.32); Ca (-0.82, -2.23, 7.08); F (0.55, -2.53, 8.71); Ca (1.16, -0.50, 9.06); F (1.73, 0.68, 10.78); Ca (2.08, 2.77, 10.60); F (0.37, 4.04, 10.68); Ca (-0.46, 4.27, 8.71); F (-1.96, 2.79, 8.55)


Table of single atoms of O and Si, Si18O4:

Start (Å):
Si (-4.13, -2.78, 0.03); Si (-2.18, -2.57, -0.05); Si (-0.16, -2.77, -0.04); Si (1.71, -2.81, -0.00); Si (3.61, -2.73, 0.16); Si (4.15, -1.17, -0.08); Si (4.09, 0.92, 0.01); Si (4.10, 2.64, 0.10); Si (2.14, 2.80, -0.12); Si (0.22, 2.68, -0.01); Si (-1.67, 2.61, -0.03); Si (-3.67, 2.58, -0.04); Si (-4.14, 1.07, -0.02); Si (-3.98, -0.85, 0.02); O (-4.03, -2.68, -2.12); O (-4.08, -2.71, -4.10); Si (-4.00, 2.69, -2.13); Si (-3.96, 2.72, -4.08); O (4.01, -2.66, -2.07); O (4.01, -2.65, -4.05); Si (4.03, 2.71, -1.94); Si (4.04, 2.81, -4.13)

Relaxed: Si18 and 2 O2 (oxygen)
Energy released: 1021 kcal/mol, ±2%

Relaxed positions (Å):
Si -3.40 -3.05 -0.85
Si -1.74 -2.09 -1.93
Si -0.45 -0.92 -3.38
Si 1.26 -0.86 -1.71
Si 2.32 -2.15 -0.17
Si 2.63 0.07 0.14
Si 2.64 1.66 1.96
Si 3.22 3.81 1.00
Si 1.26 2.88 0.11
Si 0.25 1.92 2.01
Si -0.98 0.23 0.86
Si -2.18 2.48 1.49
Si -3.25 0.35 1.76
Si -2.96 -0.93 -0.14
O -3.38 -3.10 -5.18
O -2.61 -2.84 -6.07
Si -2.75 1.52 -0.59
Si -0.81 0.58 -1.59
O 3.40 -1.69 -4.45
O 2.62 -1.67 -5.37
Si 3.51 2.10 -0.63
Si 1.53 1.53 -1.96